Vibrations (computed, isolated molecules, harmonic)

CC[C@]12CCC[C@@H]1C[C@@H](Sc1nnnn1C(F)(F)F)C2, C12H17F3N4S:

Frequencies (harmonic, cm-1): 14, 21, 33, 45, 50, 91, 120, 125, 154, 196, 196, 222, 238, 261, 276, 304, 331, 365, 385, 391, 424, 476, 479, 512, 540, 571, 597, 613, 616, 644, 700, 709, 717, 751, 781, 786, 798, 861, 884, 903, 929, 969, 976, 982, 993, 999, 1033, 1040, 1052, 1067, 1083, 1088, 1104, 1116, 1138, 1147, 1167, 1189, 1200, 1222, 1246, 1260, 1268, 1274, 1283, 1291, 1301, 1306, 1307, 1318, 1327, 1336, 1349, 1366, 1370, 1387, 1419, 1419, 1436, 1461, 1488, 1493, 1496, 1502, 1508, 1513, 1515, 1525, 2972, 3030, 3040, 3043, 3047, 3057, 3066, 3070, 3081, 3095, 3104, 3107, 3114, 3117, 3118, 3122, 3124
Zero-point energy: 776.1 kJ/mol
Entropy at 298.15 K (vibrations below 60 cm^-1 counted as 60): 582.2 J/(mol K)
Rotational constants (GHz): 0.749, 0.142, 0.137

COC(=O)[C@H](CN)CC(C)C, C8H17NO2:

Frequencies (harmonic, cm-1): 33, 61, 83, 97, 140, 154, 180, 218, 232, 241, 268, 297, 306, 335, 364, 396, 415, 435, 616, 695, 745, 824, 852, 869, 918, 928, 935, 975, 986, 1006, 1050, 1059, 1130, 1163, 1174, 1184, 1189, 1203, 1217, 1248, 1250, 1311, 1338, 1368, 1377, 1392, 1407, 1409, 1423, 1435, 1479, 1482, 1495, 1496, 1501, 1509, 1511, 1514, 1518, 1655, 1780, 2997, 3024, 3026, 3031, 3045, 3059, 3065, 3079, 3091, 3096, 3103, 3107, 3111, 3146, 3179, 3509, 3594
Zero-point energy: 658.8 kJ/mol
Entropy at 298.15 K (vibrations below 60 cm^-1 counted as 60): 477.0 J/(mol K)
Rotational constants (GHz): 1.490, 0.661, 0.540

CC(=O)C[C@H](O)/C=C\C(=O)[C@H]1CO1, C9H12O4:

Frequencies (harmonic, cm-1): 27, 43, 57, 78, 122, 127, 154, 158, 190, 239, 286, 329, 368, 403, 446, 458, 492, 508, 576, 616, 685, 708, 802, 822, 843, 869, 886, 907, 965, 972, 990, 1018, 1058, 1094, 1098, 1119, 1160, 1170, 1197, 1216, 1237, 1246, 1264, 1282, 1342, 1372, 1397, 1400, 1418, 1435, 1470, 1473, 1485, 1527, 1666, 1733, 1761, 3034, 3045, 3052, 3103, 3113, 3116, 3165, 3166, 3172, 3201, 3214, 3769
Zero-point energy: 525.9 kJ/mol
Entropy at 298.15 K (vibrations below 60 cm^-1 counted as 60): 490.8 J/(mol K)
Rotational constants (GHz): 1.656, 0.367, 0.326

CC(=O)C[C@H](O)/C=C\C(=O)[C@@H]1CO1, C9H12O4:

Frequencies (harmonic, cm-1): 28, 41, 58, 79, 122, 126, 144, 160, 196, 250, 277, 328, 368, 403, 445, 458, 489, 513, 576, 617, 685, 710, 804, 821, 841, 868, 887, 905, 966, 978, 989, 1024, 1057, 1093, 1099, 1119, 1162, 1171, 1197, 1212, 1237, 1247, 1263, 1282, 1342, 1373, 1396, 1400, 1417, 1435, 1468, 1473, 1486, 1526, 1669, 1733, 1760, 3034, 3045, 3051, 3102, 3114, 3117, 3164, 3165, 3173, 3202, 3216, 3770
Zero-point energy: 525.9 kJ/mol
Entropy at 298.15 K (vibrations below 60 cm^-1 counted as 60): 490.9 J/(mol K)
Rotational constants (GHz): 1.726, 0.360, 0.324

CS[C@H]1CCC[C@](N(C)C)([N+](=O)[O-])[C@H]1O, C9H18N2O3S:

Frequencies (harmonic, cm-1): 51, 68, 93, 97, 121, 154, 168, 184, 207, 222, 232, 243, 250, 277, 305, 349, 366, 376, 380, 417, 424, 468, 517, 527, 551, 638, 680, 719, 744, 773, 812, 860, 890, 907, 941, 953, 981, 989, 996, 1024, 1068, 1072, 1113, 1126, 1140, 1153, 1158, 1195, 1205, 1233, 1276, 1289, 1294, 1313, 1334, 1341, 1354, 1360, 1376, 1387, 1392, 1400, 1438, 1452, 1473, 1478, 1485, 1497, 1498, 1501, 1506, 1509, 1520, 1530, 1590, 2990, 3012, 3031, 3053, 3055, 3065, 3066, 3082, 3090, 3106, 3107, 3108, 3138, 3140, 3158, 3161, 3170, 3724
Zero-point energy: 737.3 kJ/mol
Entropy at 298.15 K (vibrations below 60 cm^-1 counted as 60): 524.4 J/(mol K)
Rotational constants (GHz): 0.920, 0.388, 0.373

CS[C@H]1CCC[C@](N(C)C)([N+](=O)[O-])[C@@H]1O, C9H18N2O3S:

Frequencies (harmonic, cm-1): 44, 70, 77, 103, 134, 152, 169, 182, 229, 232, 254, 262, 269, 283, 313, 335, 350, 379, 394, 406, 428, 453, 496, 505, 538, 594, 634, 733, 737, 788, 851, 859, 861, 890, 932, 973, 980, 985, 1004, 1069, 1080, 1107, 1112, 1119, 1128, 1143, 1156, 1188, 1199, 1242, 1255, 1266, 1301, 1304, 1317, 1333, 1352, 1377, 1379, 1390, 1394, 1398, 1449, 1459, 1470, 1477, 1480, 1498, 1500, 1501, 1508, 1509, 1524, 1529, 1599, 2965, 2983, 3019, 3032, 3037, 3050, 3052, 3055, 3094, 3096, 3098, 3104, 3130, 3136, 3140, 3162, 3170, 3748
Zero-point energy: 736.1 kJ/mol
Entropy at 298.15 K (vibrations below 60 cm^-1 counted as 60): 522.9 J/(mol K)
Rotational constants (GHz): 0.836, 0.413, 0.385